Distorted molecules, computed positions (Å) and forces (kcal/mol/Å, ±0.2). Atoms in the order of the SMILES, hydrogens last

O=[N+]([O-])N1CC[C@@H](c2ccccc2)C1

Energy above the relaxed shape: 216.3 kcal/mol

atom x y z Fx Fy Fz
O1 3.907 1.822 0.678 -23.2 36.8 9.2
N2 3.707 1.041 -0.263 44.1 63.2 115.6
O3 4.577 0.696 -0.947 94.3 -30.6 -112.9
N4 2.675 0.348 -0.209 -206.2 -126.8 -77.3
C5 2.301 -0.509 -1.602 -103.8 151.8 14.0
C6 0.807 -0.934 -1.448 58.8 14.9 171.6
C7 0.323 0.291 -0.640 -159.7 -88.0 -13.7
C8 -1.168 0.044 0.115 165.9 -102.4 40.5
C9 -1.186 -0.948 1.082 -57.0 8.3 38.3
C10 -2.671 -1.041 1.822 496.4 -284.6 89.7
C11 -3.515 -0.381 1.486 -407.3 302.7 -211.2
C12 -3.431 0.487 0.222 -154.4 23.7 102.6
C13 -2.263 0.709 -0.216 43.1 105.3 -138.8
C14 1.202 0.739 0.271 201.1 47.5 220.4
H15 2.846 -1.297 -1.564 99.8 -102.4 -17.4
H16 2.269 0.304 -2.421 25.3 -41.0 21.9
H17 0.169 -1.064 -2.216 -33.1 -19.3 -66.9
H18 0.703 -1.777 -0.555 8.8 34.2 -64.9
H19 0.093 1.115 -1.151 -21.2 65.4 -77.1
H20 -0.290 -1.561 1.502 -42.1 28.6 -23.3
H21 -2.632 -1.802 2.528 -8.6 -21.9 34.0
H22 -4.496 -0.529 1.904 -10.3 10.0 3.2
H23 -4.283 1.267 -0.059 37.0 -52.4 14.9
H24 -2.105 1.468 -1.069 -10.9 -23.3 30.0
H25 1.408 1.817 0.528 -26.7 -17.0 -15.9
H26 1.222 0.294 1.513 -10.1 17.2 -86.6

C=C[C@@H](S/C=C\C1CC1)c1ccc(C#N)cc1

Energy above the relaxed shape: 12.8 kcal/mol

atom x y z Fx Fy Fz
C1 -2.181 -3.450 -0.312 29.9 11.1 72.0
C2 -1.714 -2.951 0.908 -34.4 -28.7 -83.2
C3 -1.259 -1.569 1.138 29.7 2.4 -26.2
S4 0.329 -1.684 2.038 -0.3 13.0 13.8
C5 0.368 -0.012 2.671 48.7 12.1 -40.5
C6 1.194 0.941 2.098 -53.2 -18.9 45.1
C7 2.009 0.858 0.930 4.5 -34.6 -34.1
C8 3.220 1.713 0.812 4.2 37.0 32.2
C9 2.047 2.058 -0.033 3.6 -33.0 -3.8
C10 -1.052 -0.706 -0.084 -19.9 11.1 6.3
C11 -0.188 -1.037 -1.101 17.8 -23.1 -11.1
C12 -0.018 -0.247 -2.224 -15.6 20.8 5.6
C13 -0.702 0.977 -2.348 -3.6 -21.7 48.7
C14 -0.505 1.834 -3.447 -9.4 -36.3 43.0
N15 -0.372 2.503 -4.351 10.2 45.7 -59.3
C16 -1.540 1.355 -1.266 1.1 -4.0 -30.5
C17 -1.751 0.503 -0.198 11.7 -6.4 4.2
H18 -2.158 -2.886 -1.211 -0.9 12.5 -11.0
H19 -2.488 -4.481 -0.393 -2.5 -0.9 3.3
H20 -1.724 -3.573 1.769 -1.0 -11.9 12.8
H21 -1.942 -1.082 1.775 -19.1 14.6 21.8
H22 -0.180 0.194 3.561 -7.6 3.6 8.9
H23 1.143 1.915 2.574 2.9 2.6 2.2
H24 2.037 -0.150 0.458 2.2 22.5 8.7
H25 3.414 2.415 1.671 -1.5 -22.3 -23.8
H26 4.080 1.297 0.346 11.6 -4.1 -4.7
H27 2.072 1.771 -1.079 -1.4 6.3 3.5
H28 1.419 2.857 0.252 -8.3 18.7 1.1
H29 0.385 -1.968 -1.046 -5.1 7.1 1.5
H30 0.635 -0.551 -2.995 14.0 -7.3 -15.6
H31 -2.097 2.265 -1.384 -2.2 6.8 6.0
H32 -2.415 0.777 0.599 -6.2 5.0 3.2

CC(C)C[C@@H](CC=O)c1ccc(C#N)cc1

Energy above the relaxed shape: 11.8 kcal/mol

atom x y z Fx Fy Fz
C1 0.308 -1.887 -2.011 2.3 23.2 -40.4
C2 1.053 -1.569 -0.748 -11.4 -0.2 23.8
C3 2.099 -2.636 -0.416 26.0 51.2 -6.2
C4 0.069 -1.500 0.415 10.8 38.5 20.1
C5 -0.994 -0.383 0.320 -11.0 8.8 -25.6
C6 -1.956 -0.414 1.509 -9.7 -9.8 0.2
C7 -2.923 -1.615 1.442 -3.1 34.7 36.1
O8 -3.027 -2.381 0.536 0.3 -13.7 -15.1
C9 -0.385 1.007 0.152 11.3 -31.8 50.3
C10 -0.633 1.821 -0.920 -37.1 -59.2 -29.4
C11 -0.063 3.007 -1.037 26.7 100.7 -28.7
C12 0.774 3.538 -0.036 -2.6 4.3 -2.1
C13 1.338 4.863 -0.143 -16.2 -40.3 -1.8
N14 1.817 5.899 -0.236 13.3 32.0 -2.0
C15 1.027 2.779 1.088 -18.6 -37.3 -6.1
C16 0.440 1.481 1.170 20.5 30.9 10.7
H17 -0.374 -1.068 -2.372 14.4 -15.4 12.9
H18 -0.278 -2.792 -1.980 -3.9 -8.1 7.8
H19 1.044 -2.014 -2.817 -4.6 -1.1 0.1
H20 1.538 -0.587 -0.822 -0.1 -5.1 -3.7
H21 2.657 -2.351 0.505 -10.5 -9.3 -12.6
H22 2.819 -2.668 -1.238 1.1 -4.7 2.9
H23 1.637 -3.569 -0.326 -13.7 -35.4 7.6
H24 -0.430 -2.430 0.549 -9.4 -20.0 0.2
H25 0.638 -1.298 1.351 -5.2 -5.1 -9.3
H26 -1.616 -0.545 -0.592 8.3 -2.4 13.1
H27 -1.413 -0.488 2.474 -6.8 3.8 -9.2
H28 -2.607 0.499 1.549 12.7 -15.4 0.8
H29 -3.600 -1.664 2.353 9.7 -4.1 -14.9
H30 -1.268 1.425 -1.719 3.6 6.5 5.6
H31 -0.258 3.677 -1.911 3.0 -19.6 18.0
H32 1.659 3.138 1.866 6.8 4.7 9.8
H33 0.680 0.918 2.079 -6.8 -0.9 -12.6

Cl[C@H]1C=C[C@H](c2cccs2)C=C1

Energy above the relaxed shape: 108.9 kcal/mol

atom x y z Fx Fy Fz
Cl1 -3.311 -2.112 1.865 -16.3 -13.7 -0.8
C2 -2.415 -0.618 1.280 49.0 -40.7 341.6
C3 -1.008 -0.830 2.084 -14.7 33.9 -44.2
C4 0.092 -0.857 1.258 1.5 -11.4 120.4
C5 0.121 -0.773 -0.173 39.0 27.9 -22.4
C6 1.090 0.425 -0.623 -115.9 -123.5 55.1
C7 2.114 0.330 -1.349 179.7 -109.4 -119.5
C8 2.770 1.556 -1.687 -102.0 -74.8 59.6
C9 2.147 2.555 -1.145 -84.7 -10.6 61.1
S10 0.765 1.898 -0.194 -18.3 150.4 24.5
C11 -1.213 -0.619 -0.645 -136.5 16.0 -109.6
C12 -2.443 -0.515 0.029 128.0 0.5 -250.1
H13 -2.901 0.108 1.885 -17.4 21.2 4.3
H14 -1.054 -0.728 3.265 7.2 -11.6 -67.4
H15 1.045 -0.909 1.800 -3.2 -1.8 -10.4
H16 0.473 -1.675 -0.681 13.0 -0.4 6.0
H17 2.620 -0.741 -1.635 -35.2 62.8 11.1
H18 3.551 1.780 -2.168 139.9 12.8 -90.4
H19 2.434 3.527 -1.111 8.7 61.7 2.7
H20 -1.396 -0.651 -1.843 19.8 5.2 64.9
H21 -3.349 -0.556 -0.448 -41.4 5.5 -36.4